Distorted molecules, calculated positions (Å) and forces (eV/Å, ±0.009). Atoms in the order of the SMILES, hydrogens last

## N/C=N/C(=O)CCF

Energy above the relaxed shape: 0.980 eV

15
positions, forces
N 1.075 -3.182 0.233 -3.121 1.741 0.687
C 0.163 -2.058 0.338 6.817 -3.782 -1.291
N 0.665 -0.959 0.007 0.120 2.836 -0.708
C -0.287 0.084 0.049 -2.420 -1.127 0.933
O -1.482 -0.195 0.331 2.224 1.775 -0.726
C 0.233 1.463 -0.302 -0.591 -0.247 1.373
C -0.813 2.530 -0.191 -0.532 -0.656 -4.073
F -0.264 3.786 -0.487 -0.271 -0.716 0.254
H 0.650 -4.044 0.571 1.105 0.228 -0.374
H 2.048 -3.032 -0.049 -1.051 -0.272 0.366
H -0.754 -2.244 0.694 -3.342 -0.712 1.125
H 0.648 1.376 -1.268 0.439 0.130 -1.201
H 1.020 1.772 0.356 0.804 -0.387 0.467
H -1.286 2.541 0.720 -0.852 0.269 2.219
H -1.588 2.250 -0.977 0.672 0.919 0.949

## N[C@H]1C[C@@H]1/C=C/C(=O)O

Energy above the relaxed shape: 0.231 eV

18
positions, forces
N -2.127 -0.358 2.181 -1.642 -0.460 1.481
C -1.710 0.192 0.976 1.210 0.725 -1.823
C -0.968 1.504 1.040 -1.075 0.584 0.738
C -0.201 0.250 0.796 0.964 -0.215 0.148
C 0.381 0.096 -0.549 0.791 -1.075 0.022
C 1.553 -0.524 -0.830 -0.132 0.559 1.089
C 2.070 -0.622 -2.206 -2.733 0.705 -0.367
O 1.454 -0.266 -3.203 0.766 -0.177 0.660
O 3.226 -1.220 -2.240 1.926 -0.749 -1.262
H -3.050 0.013 2.448 0.680 -0.198 -0.085
H -2.248 -1.363 2.117 0.139 0.055 -0.017
H -2.231 0.002 0.032 -0.087 0.018 0.382
H -1.135 2.204 0.226 0.221 -0.169 0.139
H -0.927 1.945 2.045 0.137 -0.204 -0.588
H 0.383 -0.106 1.668 -0.401 0.123 -0.808
H -0.191 0.432 -1.400 -0.185 0.249 -0.102
H 2.201 -0.902 -0.022 -0.413 0.178 -0.516
H 3.471 -1.286 -3.194 -0.170 0.053 0.910